# Conformers, computed (gas phase, atoms numbered as in the SMILES, hydrogens last, machine-learned potential, ±0.4 kJ/mol)

## O=S(=O)(c1nnc[nH]1)c1cccc2cccnc12

{"conformer": "1", "shape": "O1-S2-C4-N5 176°; O1-S2-C9-C10 122°", "energy_above_the_lowest_kj_per_mol": 0.00}
{"conformer": "2", "shape": "O1-S2-C4-N5 -178°; O1-S2-C9-C10 -117°", "energy_above_the_lowest_kj_per_mol": 20.93}

## O=S(=O)(c1nnc[nH]1)c1nnc(Oc2c[nH]cn2)[nH]1

{"conformer": "1", "shape": "O1-S2-C4-N5 -172°; O1-S2-C9-N10 -35°; N11-C12-O13-C14 -168°; C12-O13-C14-C15 163°; hydrogen bond N19-H···N18 2.03 Å", "energy_above_the_lowest_kj_per_mol": 0.00}
{"conformer": "2", "shape": "O1-S2-C4-N5 18°; O1-S2-C9-N10 171°; N11-C12-O13-C14 179°; C12-O13-C14-C15 -177°; hydrogen bond N19-H···N18 2.01 Å", "energy_above_the_lowest_kj_per_mol": 3.25}